**Proton affinities (computed, isolated molecules, 298.15 K, from a machine-learned potential, ±2 kJ/mol)**

**NC(=O)c1cccc2cc(Cl)[nH]c12**

ion formed	atom	proton affinity (kJ/mol)
NC(=[OH+])c1cccc2cc(Cl)[nH]c12	O	870.3

**NC(=O)c1cccc2cc(F)[nH]c12**

ion formed	atom	proton affinity (kJ/mol)
NC(=[OH+])c1cccc2cc(F)[nH]c12	O	868.4

**NCc1cc2cccc(C(=O)O)c2[nH]1**

ion formed	atom	proton affinity (kJ/mol)
[NH3+]Cc1cc2cccc(C(=O)O)c2[nH]1	N	911.2
NCc1cc2cccc(C(O)=[OH+])c2[nH]1	O	860.5

**NCc1cc2cccc(C(F)(F)F)c2[nH]1**

ion formed	atom	proton affinity (kJ/mol)
[NH3+]Cc1cc2cccc(C(F)(F)F)c2[nH]1	N	894.0

**NCc1cc2cccc(C(N)=O)c2[nH]1**

ion formed	atom	proton affinity (kJ/mol)
NC(=O)c1cccc2cc(C[NH3+])[nH]c12	N	923.1
NCc1cc2cccc(C(N)=[OH+])c2[nH]1	O	906.1

**NCc1cc2cccc(CN)c2[nH]1**

ion formed	atom	proton affinity (kJ/mol)
NCc1cc2cccc(C[NH3+])c2[nH]1	N	934.8
NCc1cccc2cc(C[NH3+])[nH]c12	N	929.4

**NCc1cc2cccc(Cc3ccccc3)c2[nH]1**

ion formed	atom	proton affinity (kJ/mol)
[NH3+]Cc1cc2cccc(Cc3ccccc3)c2[nH]1	N	930.6

**NCc1cc2cccc(Cl)c2[nH]1**

ion formed	atom	proton affinity (kJ/mol)
[NH3+]Cc1cc2cccc(Cl)c2[nH]1	N	898.6